Heats of reaction, computed (isolated molecules, 298.15 K, ±1 kcal/mol):

reaction: heat of reaction (kcal/mol)
- O=P(O)(O)Oc1cccc(-c2ccc(Cl)cc2)c1 + ClCl = O=P(O)(O)Oc1cccc(-c2ccc(Cl)cc2Cl)c1 + Cl: -26.8
- Fc1ccc(-c2ccc(-c3ccccc3)s2)cc1 + O[N+](=O)[O-] = O=[N+]([O-])c1ccc(-c2ccc(-c3ccc(F)cc3)s2)cc1 + O: -30.7